House of single atoms of Mg and O, Mg5O11, computed

Start (Å):
O -4.64 -0.13 0.04
O -2.54 -0.07 -0.05
O -0.40 -0.09 0.01
O 1.85 0.01 0.02
Mg 4.22 0.08 0.04
Mg 4.75 1.63 0.00
Mg 4.76 3.70 0.01
O 4.69 5.97 -0.00
O 3.31 7.73 -0.10
Mg 1.69 9.26 0.04
Mg 0.26 10.69 0.03
O -1.31 9.57 0.04
O -2.96 8.10 -0.03
O -4.44 6.56 0.07
O -4.68 4.38 -0.01
O -4.63 2.18 -0.05

Relaxed: Mg5O5 and 3 O2 (oxygen)
Energy released: 39.3 eV, ±2%